Calculated bond dissociation enthalpies of O=CCC(=O)OCCl (gas phase, 298.15 K, machine-learned potential, ±0.5 kcal/mol)

bond,radicals formed,bond dissociation enthalpy (kcal/mol)
C-H,O=CCC(=O)O[CH]Cl + hydrogen atom ([H]),99.0
C-O,O=[C]CC=O + [O]CCl,96.4
C-H,O=C[CH]C(=O)OCCl + hydrogen atom ([H]),93.2
C-H,O=[C]CC(=O)OCCl + hydrogen atom ([H]),89.9
C-O,[O]C(=O)CC=O + [CH2]Cl,87.4
C-C,[CH2]C=O + O=[C]OCCl,85.0
C-Cl,[CH2]OC(=O)CC=O + chlorine atom ([Cl]),82.4
C-C,formyl radical ([CH]=O) + [CH2]C(=O)OCCl,77.2